Calculated reaction enthalpies from bond strengths (gas phase, 298.15 K, bond dissociation enthalpies in kJ/mol, ±2 kJ/mol):

C=CCC(C)(C)C(=O)OC + O → COC(=O)C(C)(C)O + C=CC; broken C-C in C=CCC(C)(C)C(=O)OC 273.1, O-H in O 496.4; formed C-O in COC(=O)C(C)(C)O 373.8, C-H in C=CC 365.6; ΔH 769.5 - 739.4 = 30.1 kJ/mol